Bonds broken and formed (computed, isolated molecules, 298.15 K, bond dissociation enthalpies in kJ/mol, from a machine-learned potential, ±2 kJ/mol)

CCCc1ccc(N)cc1 + ClCl → Nc1ccc(CCCCl)cc1 + Cl
Broken: C-H in CCCc1ccc(N)cc1 424.5, Cl-Cl in ClCl 242.0
Formed: C-Cl in Nc1ccc(CCCCl)cc1 360.9, H-Cl in Cl 431.1
ΔH = 666.5 - 792.0 = -125.5 kJ/mol